Bond dissociation enthalpies (computed, isolated molecules, 298.15 K, ±2 kJ/mol)

CCc1cc(Cl)no1:

bond: radicals formed; bond dissociation enthalpy (kJ/mol)
C-C: [CH3] + [CH2]c1cc(Cl)no1; 326.9
C-H: C[CH]c1cc(Cl)no1 + [H]; 363.7
C-Cl: CCc1c[c]no1 + [Cl]; 409.0
C-H: [CH2]Cc1cc(Cl)no1 + [H]; 429.3
C-C: [CH2]C + Clc1c[c]on1; 468.1
C-H: CCc1[c]c(Cl)no1 + [H]; 512.5

CCc1cc(NC(C)=O)no1:

C-C: [CH3] + [CH2]c1cc(NC(C)=O)no1; 325.2
C-N: CCc1cc([NH])no1 + C[C]=O; 362.3
C-H: C[CH]c1cc(NC(C)=O)no1 + [H]; 363.1
C-C: CCc1cc(N[C]=O)no1 + [CH3]; 374.4
C-H: [CH2]C(=O)Nc1cc(CC)on1 + [H]; 410.5
N-H: CCc1cc([N]C(C)=O)no1 + [H]; 427.1
C-H: [CH2]Cc1cc(NC(C)=O)no1 + [H]; 428.4
C-C: [CH2]C + CC(=O)Nc1c[c]on1; 466.8
C-N: CCc1c[c]no1 + CC([NH])=O; 483.7
C-H: CCc1[c]c(NC(C)=O)no1 + [H]; 510.8

CCc1cc(SC)no1:

C-S: CCc1cc([S])no1 + [CH3]; 302.2
C-C: [CH3] + [CH2]c1cc(SC)no1; 326.7
C-H: C[CH]c1cc(SC)no1 + [H]; 365.8
C-S: CCc1c[c]no1 + C[S]; 382.3
C-H: [CH2]Sc1cc(CC)on1 + [H]; 400.7
C-H: [CH2]Cc1cc(SC)no1 + [H]; 427.0
C-C: [CH2]C + CSc1c[c]on1; 464.8
C-H: CCc1[c]c(SC)no1 + [H]; 508.7

CCc1cc([N+](=O)[O-])on1:

C-N: CCc1c[c]on1 + O=[N+][O-]; 292.9
C-C: [CH3] + [CH2]c1cc([N+](=O)[O-])on1; 342.5
C-H: C[CH]c1cc([N+](=O)[O-])on1 + [H]; 377.4
C-H: [CH2]Cc1cc([N+](=O)[O-])on1 + [H]; 427.2
C-C: [CH2]C + O=[N+]([O-])c1c[c]no1; 462.6
C-H: CCc1[c]c([N+](=O)[O-])on1 + [H]; 513.2